## Bond lengths and angles of O=C(Nc1cnon1)Nc1ccns1, computed (gas phase, atoms numbered as in the SMILES, hydrogens last)

{"bond": "O1=C2", "length_angstrom": 1.213}
{"bond": "C2-N3", "length_angstrom": 1.396}
{"bond": "N3-C4", "length_angstrom": 1.370}
{"bond": "C4:C5", "length_angstrom": 1.426}
{"bond": "C5:N6", "length_angstrom": 1.298}
{"bond": "N6:O7", "length_angstrom": 1.359}
{"bond": "O7:N8", "length_angstrom": 1.378}
{"bond": "C2-N9", "length_angstrom": 1.357}
{"bond": "N9-C10", "length_angstrom": 1.389}
{"bond": "C10:C11", "length_angstrom": 1.372}
{"bond": "C11:C12", "length_angstrom": 1.413}
{"bond": "C12:N13", "length_angstrom": 1.317}
{"bond": "N13:S14", "length_angstrom": 1.647}
{"bond": "N8:C4", "length_angstrom": 1.305}
{"bond": "S14:C10", "length_angstrom": 1.717}

{"angle": "O1-C2-N3", "value_degrees": 119.9}
{"angle": "O1-C2-N9", "value_degrees": 124.0}
{"angle": "N3-C2-N9", "value_degrees": 116.1}
{"angle": "C2-N3-C4", "value_degrees": 129.3}
{"angle": "N3-C4-C5", "value_degrees": 126.5}
{"angle": "N3-C4-N8", "value_degrees": 124.9}
{"angle": "C5-C4-N8", "value_degrees": 108.5}
{"angle": "C4-C5-N6", "value_degrees": 108.6}
{"angle": "C5-N6-O7", "value_degrees": 106.4}
{"angle": "N6-O7-N8", "value_degrees": 110.9}
{"angle": "O7-N8-C4", "value_degrees": 105.5}
{"angle": "C2-N9-C10", "value_degrees": 121.5}
{"angle": "N9-C10-C11", "value_degrees": 125.4}
{"angle": "N9-C10-S14", "value_degrees": 125.2}